Tautomers, computed (isolated molecules, 298.15 K, ±0.3 to 0.7 kcal/mol)

tautomer A: tautomer B | ΔH (A to B) (kcal/mol) | ΔG (A to B) (kcal/mol)
NC=CC(F)F: N=CCC(F)F | -0.4 | -0.5
C=C(O)ON1CCC(OC(C)=O)CC1: CC(=O)OC1CCN(OC(C)=O)CC1 | -22.8 | -23.5
C=C(O)OC1CCN(OC(=C)O)CC1: CC(=O)OC1CCN(OC(C)=O)CC1 | -50.1 | -51.6
C=C(O)OC1CCN(OC(C)=O)CC1: CC(=O)OC1CCN(OC(C)=O)CC1 | -28.3 | -29.3
COC(=O)C1=C(O)OC(C(C)C)C1: COC(=O)C1CC(C(C)C)OC1=O | -9.1 | -9.6
COC(O)=C1CC(C(C)C)OC1=O: COC(=O)C1CC(C(C)C)OC1=O | -10.5 | -11.1
Cc1[nH]nnc1C(C)(CF)CS(N)(=O)=O: Cc1n[nH]nc1C(C)(CF)CS(N)(=O)=O | -3.2 | -3.0
Cc1nn[nH]c1C(C)(CF)CS(N)(=O)=O: Cc1n[nH]nc1C(C)(CF)CS(N)(=O)=O | -4.5 | -4.8
C=C(O)CCBC(=O)OC: COC(=O)BCCC(C)=O | -11.7 | -12.7
COC(=O)BCC=C(C)O: COC(=O)BCCC(C)=O | -6.7 | -9.3
C=C(O)Oc1ccc(C(F)(F)F)[nH]1: CC(=O)Oc1ccc(C(F)(F)F)[nH]1 | -27.7 | -28.2